# Conformers (computed, isolated molecules, atoms numbered as in the SMILES, hydrogens last, machine-learned potential, ±0.1 kcal/mol)

## C=C[C@H](CC)N/C=C\c1cccs1

conformer	shape	energy above the lowest (kcal/mol)
1	C1-C2-C3-C4 122°; C2-C3-C4-C5 171°; C2-C3-N6-C7 -75°; C3-N6-C7-C8 160°; C7-C8-C9-C10 -169°	0.00
2	C1-C2-C3-C4 -115°; C2-C3-C4-C5 177°; C2-C3-N6-C7 -63°; C3-N6-C7-C8 -162°; C7-C8-C9-C10 172°	0.60
3	C1-C2-C3-C4 -118°; C2-C3-C4-C5 65°; C2-C3-N6-C7 -66°; C3-N6-C7-C8 -156°; C7-C8-C9-C10 -27°	0.61
4	C1-C2-C3-C4 135°; C2-C3-C4-C5 -67°; C2-C3-N6-C7 -168°; C3-N6-C7-C8 -151°; C7-C8-C9-C10 -29°	0.81
5	C1-C2-C3-C4 116°; C2-C3-C4-C5 58°; C2-C3-N6-C7 -70°; C3-N6-C7-C8 156°; C7-C8-C9-C10 28°	0.96

## C=C[C@H](CCO)N/C=C/C(F)F

conformer	shape	energy above the lowest (kcal/mol)
1	C1-C2-C3-C4 -3°; C2-C3-C4-C5 174°; C3-C4-C5-O6 72°; C4-C5-O6-H21 -55°; C2-C3-N7-C8 -71°	0.00
2	C1-C2-C3-C4 2°; C2-C3-C4-C5 177°; C3-C4-C5-O6 -55°; C4-C5-O6-H21 -73°; C2-C3-N7-C8 -150°	0.95
3	C1-C2-C3-C4 133°; C2-C3-C4-C5 -62°; C3-C4-C5-O6 -64°; C4-C5-O6-H21 -59°; C2-C3-N7-C8 -165°; hydrogen bond N7-H···O6 2.25 Å	1.07
4	C1-C2-C3-C4 -2°; C2-C3-C4-C5 172°; C3-C4-C5-O6 180°; C4-C5-O6-H21 -178°; C2-C3-N7-C8 -73°	1.31
5	C1-C2-C3-C4 -115°; C2-C3-C4-C5 65°; C3-C4-C5-O6 63°; C4-C5-O6-H21 -178°; C2-C3-N7-C8 -62°	1.77

## C=C[C@H](CCO)N/C=C\C(F)F

conformer	shape	energy above the lowest (kcal/mol)
1	C1-C2-C3-C4 119°; C2-C3-C4-C5 -57°; C3-C4-C5-O6 -64°; C4-C5-O6-H21 177°; C2-C3-N7-C8 -69°; hydrogen bond N7-H···O6 2.05 Å	0.00
2	C1-C2-C3-C4 -120°; C2-C3-C4-C5 173°; C3-C4-C5-O6 70°; C4-C5-O6-H21 -51°; C2-C3-N7-C8 -67°	0.08
3	C1-C2-C3-C4 -114°; C2-C3-C4-C5 62°; C3-C4-C5-O6 60°; C4-C5-O6-H21 -180°; C2-C3-N7-C8 -65°	0.82
4	C1-C2-C3-C4 116°; C2-C3-C4-C5 55°; C3-C4-C5-O6 54°; C4-C5-O6-H21 67°; C2-C3-N7-C8 -73°	1.04
5	C1-C2-C3-C4 123°; C2-C3-C4-C5 168°; C3-C4-C5-O6 -177°; C4-C5-O6-H21 -70°; C2-C3-N7-C8 -77°	1.42

## C=C[C@H](CCO)N/C=C/Cc1ccccc1

conformer	shape	energy above the lowest (kcal/mol)
1	C1-C2-C3-C4 -122°; C2-C3-C4-C5 173°; C3-C4-C5-O6 70°; C4-C5-O6-H25 -49°; C2-C3-N7-C8 -67°	0.00
2	C1-C2-C3-C4 -111°; C2-C3-C4-C5 171°; C3-C4-C5-O6 69°; C4-C5-O6-H25 -49°; C2-C3-N7-C8 -66°	0.01
3	C1-C2-C3-C4 -114°; C2-C3-C4-C5 -171°; C3-C4-C5-O6 -48°; C4-C5-O6-H25 73°; C2-C3-N7-C8 -66°	0.87
4	C1-C2-C3-C4 -119°; C2-C3-C4-C5 172°; C3-C4-C5-O6 -179°; C4-C5-O6-H25 -176°; C2-C3-N7-C8 -67°	2.02
5	C1-C2-C3-C4 118°; C2-C3-C4-C5 166°; C3-C4-C5-O6 -180°; C4-C5-O6-H25 -68°; C2-C3-N7-C8 -71°	2.48

## C=C[C@H](CCO)N/C=C/OC(F)(F)F

conformer	shape	energy above the lowest (kcal/mol)
1	C1-C2-C3-C4 -105°; C2-C3-C4-C5 176°; C3-C4-C5-O6 75°; C4-C5-O6-H23 -179°; C2-C3-N7-C8 -76°; hydrogen bond N7-H···O6 2.02 Å	0.00
2	C1-C2-C3-C4 117°; C2-C3-C4-C5 168°; C3-C4-C5-O6 71°; C4-C5-O6-H23 -53°; C2-C3-N7-C8 -70°	0.73
3	C1-C2-C3-C4 133°; C2-C3-C4-C5 172°; C3-C4-C5-O6 -65°; C4-C5-O6-H23 167°; C2-C3-N7-C8 -148°	1.16
4	C1-C2-C3-C4 132°; C2-C3-C4-C5 -62°; C3-C4-C5-O6 -65°; C4-C5-O6-H23 -60°; C2-C3-N7-C8 -166°; hydrogen bond N7-H···O6 2.25 Å	1.96
5	C1-C2-C3-C4 -102°; C2-C3-C4-C5 -49°; C3-C4-C5-O6 -59°; C4-C5-O6-H23 -179°; C2-C3-N7-C8 -63°; hydrogen bond N7-H···O6 2.10 Å	3.53

## C=C[C@H](CCO)N/C=C\OC(F)(F)F

conformer	shape	energy above the lowest (kcal/mol)
1	C1-C2-C3-C4 -121°; C2-C3-C4-C5 173°; C3-C4-C5-O6 71°; C4-C5-O6-H23 -51°; C2-C3-N7-C8 -65°	0.00
2	C1-C2-C3-C4 108°; C2-C3-C4-C5 171°; C3-C4-C5-O6 73°; C4-C5-O6-H23 -173°; C2-C3-N7-C8 -73°; hydrogen bond N7-H···O6 2.03 Å	0.47
3	C1-C2-C3-C4 0°; C2-C3-C4-C5 176°; C3-C4-C5-O6 73°; C4-C5-O6-H23 -52°; C2-C3-N7-C8 -72°	0.61
4	C1-C2-C3-C4 -112°; C2-C3-C4-C5 -55°; C3-C4-C5-O6 -65°; C4-C5-O6-H23 49°; C2-C3-N7-C8 -62°	0.63
5	C1-C2-C3-C4 -116°; C2-C3-C4-C5 65°; C3-C4-C5-O6 60°; C4-C5-O6-H23 67°; C2-C3-N7-C8 -66°	1.24